# Bond lengths and angles (calculated, gas phase, atoms numbered as in the SMILES, hydrogens last)

## Nc1ccc([C@@H]2CC[C@H](OC(F)(F)F)C2=O)cc1

bond: length (Å)
N1-C2: 1.396
C2:C3: 1.393
C3:C4: 1.390
C4:C5: 1.392
C5-C6: 1.516
C6-C7: 1.534
C7-C8: 1.535
C8-C9: 1.518
C9-O10: 1.424
O10-C11: 1.338
C11-F12: 1.318
C11-F13: 1.336
C11-F14: 1.342
C9-C15: 1.533
C15=O16: 1.200
C5:C17: 1.397
C17:C18: 1.385
C18:C2: 1.397
C15-C6: 1.533

angle: value (degrees)
N1-C2-C3: 120.9
N1-C2-C18: 120.6
C3-C2-C18: 118.5
C2-C3-C4: 120.6
C3-C4-C5: 121.2
C4-C5-C6: 123.3
C4-C5-C17: 117.8
C6-C5-C17: 118.8
C5-C6-C7: 116.0
C5-C6-C15: 108.8
C7-C6-C15: 103.4
C6-C7-C8: 105.3
C7-C8-C9: 102.4
C8-C9-O10: 114.8

## Nc1ccc([C@@H]2CC[C@@H](S)C2=O)cc1

bond: length (Å)
N1-C2: 1.397
C2:C3: 1.397
C3:C4: 1.386
C4:C5: 1.395
C5-C6: 1.499
C6-C7: 1.535
C7-C8: 1.532
C8-C9: 1.526
C9-S10: 1.803
C9-C11: 1.527
C11=O12: 1.203
C5:C13: 1.391
C13:C14: 1.389
C14:C2: 1.394
C11-C6: 1.531

angle: value (degrees)
N1-C2-C3: 120.5
N1-C2-C14: 120.8
C3-C2-C14: 118.6
C2-C3-C4: 120.5
C3-C4-C5: 121.3
C4-C5-C6: 120.8
C4-C5-C13: 117.9
C6-C5-C13: 121.3
C5-C6-C7: 116.5
C5-C6-C11: 114.5
C7-C6-C11: 103.5
C6-C7-C8: 104.0
C7-C8-C9: 102.8
C8-C9-S10: 114.7

## Nc1ccc([C@@H]2CC[C@H](S)C2=O)cc1

bond: length (Å)
N1-C2: 1.397
C2:C3: 1.394
C3:C4: 1.390
C4:C5: 1.391
C5-C6: 1.500
C6-C7: 1.534
C7-C8: 1.534
C8-C9: 1.527
C9-S10: 1.822
C9-C11: 1.525
C11=O12: 1.204
C5:C13: 1.396
C13:C14: 1.386
C14:C2: 1.397
C11-C6: 1.532

angle: value (degrees)
N1-C2-C3: 120.8
N1-C2-C14: 120.5
C3-C2-C14: 118.6
C2-C3-C4: 120.4
C3-C4-C5: 121.3
C4-C5-C6: 121.3
C4-C5-C13: 118.0
C6-C5-C13: 120.7
C5-C6-C7: 116.5
C5-C6-C11: 114.2
C7-C6-C11: 103.9
C6-C7-C8: 104.3
C7-C8-C9: 104.2
C8-C9-S10: 109.1

## Nc1ccc([C@@H]2CC[C@@H]([SiH3])C2=O)cc1

bond: length (Å)
N1-C2: 1.397
C2:C3: 1.397
C3:C4: 1.385
C4:C5: 1.398
C5-C6: 1.517
C6-C7: 1.527
C7-C8: 1.537
C8-C9: 1.537
C9-Si10: 1.886
C9-C11: 1.515
C11=O12: 1.208
C5:C13: 1.392
C13:C14: 1.391
C14:C2: 1.393
C11-C6: 1.536

angle: value (degrees)
N1-C2-C3: 120.6
N1-C2-C14: 120.9
C3-C2-C14: 118.4
C2-C3-C4: 120.6
C3-C4-C5: 121.4
C4-C5-C6: 118.7
C4-C5-C13: 117.7
C6-C5-C13: 123.6
C5-C6-C7: 115.9
C5-C6-C11: 108.2
C7-C6-C11: 103.2
C6-C7-C8: 105.2
C7-C8-C9: 103.9
C8-C9-Si10: 113.0